# Geometry (calculated, gas phase, Å, at the energy minimum)

28
C13H14S
H 2.595 2.927 -2.212
H -1.824 2.890 -0.550
C -1.412 -1.518 0.035
C -1.317 2.347 0.253
C -0.254 -5.006 -0.270
H -2.819 0.734 0.296
C 0.767 2.681 -1.117
C -0.939 -0.151 0.071
H 4.016 2.936 -0.184
C 2.945 2.826 -0.096
H 0.524 2.445 2.246
C -0.601 -2.585 -0.101
H 0.469 -2.425 -0.190
H -2.029 -6.496 -0.192
C 2.146 2.821 -1.234
C 0.978 2.552 1.269
C -1.073 -3.949 -0.134
H 0.148 2.674 -2.004
C 2.357 2.692 1.157
C -1.751 0.908 0.208
H -2.483 -1.677 0.124
H 0.131 0.003 -0.018
H 2.972 2.698 2.047
H -1.674 2.791 1.186
C 0.168 2.546 0.135
H -2.142 -4.107 -0.043
H 0.815 -4.865 -0.361
S -0.712 -6.691 -0.322

Structure: S/C=C/C=C/C=C/Cc1ccccc1

28
C13H14S
H 0.420 5.286 1.495
C 0.023 -2.779 -2.847
H 0.674 1.335 -0.140
H -1.457 -0.139 2.581
H -0.785 -1.262 -0.796
H 1.698 -2.164 0.844
H 1.251 3.732 -0.244
C -0.871 0.052 1.680
C -0.513 1.521 1.636
C 0.295 2.016 0.611
C 0.157 4.239 1.533
H -1.220 -3.146 -5.245
C 0.139 -1.791 -0.594
H 0.955 -0.763 2.589
S -0.115 -3.887 -5.384
C 0.779 -1.608 0.691
C 0.351 -0.817 1.691
C -0.976 2.404 2.608
C 0.625 3.364 0.557
H -1.008 4.426 3.326
C -0.644 3.756 2.560
H 1.480 -4.089 -3.631
H 1.575 -3.116 -1.372
C 0.646 -2.586 -1.560
H -1.600 2.032 3.411
C 0.546 -3.566 -3.801
H -0.911 -2.258 -3.031
H -1.510 -0.192 0.832

Structure: S/C=C/C=C/C=C\Cc1ccccc1

13
C6H4N2S
C -0.779 -1.432 -1.306
H -0.740 1.808 -1.728
S 1.053 -0.262 2.100
C 1.045 1.459 1.824
H -0.037 -2.604 0.334
H 1.473 2.119 2.564
N -0.982 -0.235 -1.891
C 0.262 -0.465 0.582
C -0.167 -1.615 -0.079
N 0.515 1.875 0.723
C -0.572 0.850 -1.253
C 0.059 0.790 -0.007
H -1.132 -2.289 -1.863

Structure: c1cc2scnc2cn1